Conformers of CCOc1cnn(P(C)C)n1 (computed, isolated molecules, atoms numbered as in the SMILES, hydrogens last, machine-learned potential, ±0.1 kcal/mol)

| conformer | shape | ΔE (kcal/mol) |
| --- | --- | --- |
| 1 | C1-C2-O3-C4 180°; C2-O3-C4-C5 -180°; N6-N7-P8-C9 -131° | 0.00 |
| 2 | C1-C2-O3-C4 -180°; C2-O3-C4-C5 180°; N6-N7-P8-C9 -50° | 0.18 |
| 3 | C1-C2-O3-C4 -179°; C2-O3-C4-C5 180°; N6-N7-P8-C9 48° | 0.19 |
| 4 | C1-C2-O3-C4 -79°; C2-O3-C4-C5 178°; N6-N7-P8-C9 -132° | 0.51 |
| 5 | C1-C2-O3-C4 -79°; C2-O3-C4-C5 178°; N6-N7-P8-C9 -50° | 0.68 |